# Geometry (computed, isolated molecules, Å, at the energy minimum)

## CN(c1ccccc1)[C@H]1CO1, C9H11NO

22
CN(c1ccccc1)[C@H]1CO1
H 0.46 -1.59 -1.86
C -1.02 -0.46 0.97
C -0.13 -0.50 -0.10
C -2.11 -2.47 0.18
H -2.87 -3.23 0.28
C 0.89 1.22 -1.50
H 0.24 2.10 -1.42
O 0.49 2.35 1.27
H -2.67 -1.41 1.95
C 1.88 2.47 0.91
H 1.90 1.53 -1.75
H -1.30 -3.29 -1.64
H 0.52 0.59 -2.29
H 1.40 0.51 1.76
C -1.23 -2.50 -0.90
C 1.24 1.16 0.91
N 0.91 0.45 -0.25
H -0.97 0.35 1.69
H 2.06 2.98 -0.02
C -0.24 -1.54 -1.04
H 2.54 2.73 1.73
C -1.99 -1.45 1.11

Rotational constants (GHz): 2.680, 0.729, 0.606

## CN(c1ccccc1)[C@H]1CS[C@@]2(S(C)(=O)=O)CCSCC[C@@H]12, C16H23NO2S3

45
CN(c1ccccc1)[C@H]1CS[C@@]2(S(C)(=O)=O)CCSCC[C@@H]12
O 1.76 3.17 0.22
H 2.42 1.52 2.95
C 0.95 3.74 2.62
H 4.35 1.15 1.76
S 0.70 2.83 1.12
C -2.60 -2.64 -3.43
C 0.45 0.27 0.29
H 1.18 -1.62 1.09
H 3.33 1.56 0.40
C -1.76 -2.20 0.66
H -0.86 0.58 -2.22
H -1.24 -1.98 1.60
H 2.49 -0.33 -1.36
C 2.49 -1.06 -0.54
H -2.79 -2.47 0.90
H -2.40 -0.23 2.02
H -2.29 -1.88 -5.41
H -1.48 0.97 -0.39
H -2.82 -3.16 -1.37
C 1.12 -1.09 0.14
H 0.71 4.76 2.34
H 1.99 3.67 2.93
C 3.47 0.84 1.20
S -0.34 0.63 2.83
H 0.48 -1.69 -0.51
C -1.13 0.19 0.28
C -1.71 0.53 1.67
H -2.22 1.49 1.63
H -3.09 -3.54 -3.76
H -1.18 0.19 -4.59
C -1.83 -1.26 -1.59
H 2.70 -2.04 -0.99
S 3.91 -0.76 0.52
C -2.16 -1.71 -4.36
C -1.54 -0.55 -3.89
H -1.27 -3.07 0.22
C -1.37 -0.32 -2.53
H 0.74 0.87 -0.58
H 2.23 -0.18 2.63
C -2.44 -2.42 -2.06
O -0.66 3.05 0.70
C 2.27 0.80 2.15
C 0.87 1.06 1.55
N -1.68 -1.06 -0.22
H 0.27 3.38 3.38

Rotational constants (GHz): 0.344, 0.166, 0.147

## CN(c1ccccc1)[C@H]1N[C@](C)(NN)C[C@H](P(C)C)[C@@H]1C(N)=O, C16H28N5OP

51
CN(c1ccccc1)[C@H]1N[C@](C)(NN)C[C@H](P(C)C)[C@@H]1C(N)=O
H -0.39 -1.92 -3.39
H -3.45 1.71 2.01
H -3.90 0.67 0.64
H 1.63 -1.61 -1.60
H 1.21 -0.65 4.94
H -0.44 -0.20 4.52
C -0.50 -1.33 1.65
H -1.48 -0.52 -3.45
C 0.38 -0.86 4.26
C -1.75 -0.47 1.84
C 1.05 1.89 -2.02
H 2.40 3.62 -4.61
H -2.62 -1.07 1.54
H -0.32 1.81 3.40
H 0.10 1.51 1.37
H 1.69 1.56 -5.80
N 0.06 -0.37 -2.01
H -0.97 3.22 2.90
C -3.18 1.40 1.00
H -0.67 -2.31 2.11
H -1.26 -2.05 -0.18
H 2.38 -3.12 -1.18
P 0.97 -0.59 2.54
H 2.72 -1.95 1.53
N -1.06 2.21 2.83
H -1.58 -1.65 -2.11
H 0.60 -0.26 -4.60
H 0.06 -1.89 4.41
C -0.32 -1.59 0.14
C 0.74 -2.66 -0.10
C -0.19 -0.25 -0.59
H 2.98 -1.68 3.25
C 0.65 0.72 -2.68
C -0.90 -1.16 -2.79
C 1.51 1.66 -4.74
O 0.66 -3.73 0.49
C 2.23 -1.92 2.49
H -1.90 -0.19 2.88
C 1.67 2.92 -2.71
N -1.43 0.49 -0.38
H -1.40 1.35 -0.91
H 1.96 3.81 -2.18
H -3.21 2.28 0.35
H 1.80 -2.90 2.71
H 0.70 0.25 -0.18
C -1.78 0.81 1.00
C 1.92 2.82 -4.08
H 0.85 2.03 -0.96
N -0.85 1.87 1.46
C 0.89 0.63 -4.06
N 1.76 -2.36 -0.94

Rotational constants (GHz): 0.338, 0.185, 0.155